Computed proton affinities (isolated molecules, 298.15 K, ±1.8 kJ/mol):

C#CCC(O)CC=C

ion formed: atom, proton affinity (kJ/mol)
C#CCC([OH2+])CC=C: O, 826

OCc1cnno1

OCc1c[nH+]no1: N, 822
OCc1cn[nH+]o1: N, 794

ON1CCC(F)C1

O[NH+]1CCC(F)C1: N, 898
[OH2+]N1CCC(F)C1: O, 796